Enthalpies of isomers, calculated (isolated molecules, 298.15 K, ±0.2 kcal/mol):

**C7H13NO**

{"isomer": "CC/C=C/C(=O)CCN", "relative_enthalpy_kcal_per_mol": 0.0}
{"isomer": "CC/C=C\\C(=O)CCN", "relative_enthalpy_kcal_per_mol": 2.1}

**C14H19F4N5O**

{"isomer": "C[C@@H](c1c(OC(F)(F)F)ncc(F)c1N)[C@]12CCCN[C@H]1NCN2", "relative_enthalpy_kcal_per_mol": 0.0}
{"isomer": "C[C@@H](c1c(OC(F)(F)F)ncc(F)c1N)[C@@]12CCCN[C@@H]1NCN2", "relative_enthalpy_kcal_per_mol": 0.9}
{"isomer": "C[C@@H](c1c(OC(F)(F)F)ncc(F)c1N)[C@@]12CCCN[C@H]1NCN2", "relative_enthalpy_kcal_per_mol": 6.3}
{"isomer": "C[C@@H](c1c(OC(F)(F)F)ncc(F)c1N)[C@]12CCCN[C@@H]1NCN2", "relative_enthalpy_kcal_per_mol": 10.3}

**C12H19F3**

{"isomer": "FC(F)(F)[C@@H]1CCC[C@H]2CCCC[C@@H]2C1", "relative_enthalpy_kcal_per_mol": 0.0}
{"isomer": "FC(F)(F)[C@@H]1CCC[C@@H]2CCCC[C@H]2C1", "relative_enthalpy_kcal_per_mol": 0.2}
{"isomer": "FC(F)(F)[C@@H]1CCC[C@@H]2CCCC[C@@H]2C1", "relative_enthalpy_kcal_per_mol": 1.0}
{"isomer": "FC(F)(F)[C@@H]1CCC[C@H]2CCCC[C@H]2C1", "relative_enthalpy_kcal_per_mol": 2.2}